**Calculated reaction thermochemistry (gas phase, 298.15 K, ±4 kJ/mol)**

| reaction | reaction enthalpy (kJ/mol) |
| --- | --- |
| C#Cc1cccc2ccc(C)cc12 + nitric acid (O[N+](=O)[O-]) → C#Cc1cccc2c([N+](=O)[O-])cc(C)cc12 + water (O) | -112 |
| C#Cc1cccc2ccc(C)cc12 + nitric acid (O[N+](=O)[O-]) → C#Cc1cccc2ccc(C)c([N+](=O)[O-])c12 + water (O) | -93 |
| CC#CCON=O + methane (C) → propyne (C#CC) + CCON=O | 9 |
| CC#CCON=O + methane (C) → CC#CC + methyl nitrite (CON=O) | 7 |
| O=Cc1ccc2ccc(C(F)(F)F)cc2n1 + chlorine (ClCl) → O=Cc1ccc2cc(Cl)c(C(F)(F)F)cc2n1 + hydrogen chloride (Cl) | -106 |
| O=Cc1ccc2ccc(C(F)(F)F)cc2n1 + methane (C) → Cc1ccc2ccc(C=O)nc2c1 + fluoroform (FC(F)F) | 16 |
| C=C(COC=Cc1ccc(C)cc1)C(F)F + bromine (BrBr) → Cc1ccc(C=COCC(Br)(CBr)C(F)F)cc1 | -106 |
| C=C(COC=Cc1ccc(C)cc1)C(F)F + methane (C) → C=C(C)C(F)F + COC=Cc1ccc(C)cc1 | 14 |
| C#Cc1ccc(OC(C)=O)nn1 + nitric acid (O[N+](=O)[O-]) → C#Cc1nnc(OC(C)=O)cc1[N+](=O)[O-] + water (O) | -87 |
| C#Cc1ccc(OC(C)=O)nn1 + chlorine (ClCl) → C#Cc1cc(Cl)c(OC(C)=O)nn1 + hydrogen chloride (Cl) | -113 |
| CC(C)C(N)C[N+](=O)[O-] + methane (C) → CC(C)CN + CC[N+](=O)[O-] | 22 |
| CC(C)C(N)C[N+](=O)[O-] + chlorine (ClCl) → CC(C)(Cl)C(N)C[N+](=O)[O-] + hydrogen chloride (Cl) | -137 |